# Bond lengths and angles of CO/C(CCC(=O)O)=N/CCC(=O)O (computed, gas phase, atoms numbered as in the SMILES, hydrogens last)

bond: length (Å)
- C1-O2: 1.427
- O2-C3: 1.348
- C3-C4: 1.504
- C4-C5: 1.524
- C5-C6: 1.504
- C6=O7: 1.205
- C6-O8: 1.344
- C3=N9: 1.266
- N9-C10: 1.455
- C10-C11: 1.527
- C11-C12: 1.519
- C12=O13: 1.202
- C12-O14: 1.342

angle: value (degrees)
- C1-O2-C3: 116.3
- O2-C3-C4: 109.5
- O2-C3-N9: 120.4
- C4-C3-N9: 130.1
- C3-C4-C5: 111.9
- C4-C5-C6: 112.2
- C5-C6-O7: 125.5
- C5-C6-O8: 111.7
- O7-C6-O8: 122.9
- C3-N9-C10: 122.9
- N9-C10-C11: 109.3
- C10-C11-C12: 115.6
- C11-C12-O13: 122.7
- C11-C12-O14: 116.0